Isomers, calculated (gas phase, 298.15 K)

C12H20BNO3 (±3 kJ/mol)

isomer: relative enthalpy (kJ/mol)
C#C[C@@H]1N[C@@H]2[C@H]1CCC[C@@H](B(O)OC)[C@H]2CO: 241
CC(=O)[C@@H]1C[C@@H]2CN[C@H](C)[C@H]3[C@H](B(O)O)[C@@]23C1: 0

C15H11NO2 (±3 kJ/mol)

COC(=O)c1cccc(-c2ccc(C#N)cc2)c1: 34
NC(=O)c1cc2ccc(-c3ccccc3)cc2o1: 0

C6H12N2O2 (±0.8 kJ/mol)

N[C@@H]1CCC[C@H](C(=O)O)N1: 0
N[C@@H]1CCC[C@@H](C(=O)O)N1: 3

C6H9NO4S (±0.9 kJ/mol)

O=C(O)[C@@H]1CC[C@@H]([N+](=O)[O-])CS1: 1
O=C(O)[C@@H]1CC[C@H]([N+](=O)[O-])CS1: 0

C8H15N3OSSi (±1 kJ/mol)

Cc1csc([Si@@](C)(CN)C/C=N\O)n1: 0
Cc1csc([Si@@](C)(CN)C/C=N/O)n1: 5

C5H6N2O5 (±0.9 kJ/mol)

O=C(O)C/C=N/C(=O)C[N+](=O)[O-]: 0
O=C(O)C/C=N\C(=O)C[N+](=O)[O-]: 0

C10H16O2 (±0.9 kJ/mol)

C=C[C@@H](CC)C[C@H](C=C)C(=O)O: 0
C=C[C@@H](CC)C[C@@H](C=C)C(=O)O: 0

C4H5NO5 (±1.9 kJ/mol)

O=C(O)CCC(=O)[N+](=O)[O-]: 0
O=C(CCO)C(=O)[N+](=O)[O-]: 133